## Calculated bonds broken and formed (isolated molecules, 298.15 K, bond dissociation enthalpies in kcal/mol, machine-learned potential, ±0.6 kcal/mol)

CC(=O)NCNC(=O)c1cccc(C(=O)O)c1 + chloromethane (CCl) → methane (C) + O=C(CCl)NCNC(=O)c1cccc(C(=O)O)c1; broken H-C in CC(=O)NCNC(=O)c1cccc(C(=O)O)c1 98.3, C-Cl in chloromethane (CCl) 83.6; formed H-C in methane (C) 104.7, C-Cl in O=C(CCl)NCNC(=O)c1cccc(C(=O)O)c1 79.2; ΔH 181.9 - 183.9 = -2.0 kcal/mol

CC(=O)NCNC(=O)c1cccc(C)c1 + hydrogen bromide (Br) → CC(=O)NCBr + Cc1cccc(C(N)=O)c1; broken C-N in CC(=O)NCNC(=O)c1cccc(C)c1 92.8, Br-H in hydrogen bromide (Br) 87.2; formed C-Br in CC(=O)NCBr 64.5, N-H in Cc1cccc(C(N)=O)c1 110.4; ΔH 180.0 - 174.9 = 5.1 kcal/mol